**Calculated isomers (isolated molecules, 298.15 K)**

C10H14FNO (±0.2 kcal/mol):

isomer: ΔH relative to the lowest isomer listed (kcal/mol)
CCC#C[C@]1(/C=N/O)CCC[C@H]1F: 0.0
CCC#C[C@]1(/C=N/O)CCC[C@@H]1F: 0.3
CCC#C[C@]1(/C=N\O)CCC[C@H]1F: 1.5
CCC#C[C@]1(/C=N\O)CCC[C@@H]1F: 3.2

C7H10N2O3 (±0.5 kcal/mol):

NC(=O)[C@H]1CC[C@H](C(N)=O)C1=O: 0.0
COC(=O)CN(C)C(=O)CC#N: 33.2
NCN[C@H](C(=O)O)c1ccco1: 43.2
CC(=O)O[C@](N)(C#N)C[C@H]1CO1: 59.0
Cc1ncoc1[C@H](C)C[N+](=O)[O-]: 95.8
CC(C)(C)c1cc([N+](=O)[O-])on1: 129.4

C3H4FNO (±0.3 kcal/mol):

O=C=NCCF: 0.0
N#C[C@H](O)CF: 12.5

C13H18ClNO2S (±0.8 kcal/mol):

O=S(=O)(Nc1ccccc1Cl)C1CCCCCC1: 0.0
COCN(c1ccccc1)[C@H]1C[C@H](OC)[C@@H](Cl)S1: 27.6

C9H6FN5O2S (±0.8 kcal/mol):

O=S(=O)(c1cc(F)c2cn[nH]c2c1)c1nnc[nH]1: 0.0
O=C(Nc1nnccc1F)c1csc(/C=N\O)n1: 15.0

C7H10N2O2S (±0.5 kcal/mol):

Nc1ccc(CS(N)(=O)=O)cc1: 0.0
CS(=O)(=O)c1ccc(N)cc1N: 0.2
CNc1ccccc1S(N)(=O)=O: 7.3
CNCS(=O)(=O)c1ccccn1: 27.6
CS(=O)(=O)c1c[nH]c(C2CC2)n1: 30.7

C11H22O (±0.5 kcal/mol):

CC(=O)CCCCCC(C)(C)C: 0.0
CC[C@H]1CCC[C@@H](C(C)(C)C)O1: 0.2
CC(C)[C@H]1CCC[C@@H](C(C)C)O1: 1.2
C=C[C@H](CCCO)CC(C)(C)C: 20.9
CC(C)(C)C[C@H](O)CCC1CC1: 24.1
C=CCC[C@H](CC(C)(C)C)OC: 28.7

C8H16N2O (±0.2 kcal/mol):

CC[C@H]1CCN[C@@H]1NC(C)=O: 0.0
CC[C@H]1CCN[C@H]1NC(C)=O: 0.2